Molecules relaxed and distorted, calculated positions (Å). Atoms in the order of the SMILES, hydrogens last

CC(C)(C)C(=O)CCC(=O)c1ccccc1

Relaxed:
atom  x (Å)   y (Å)   z (Å)
C1    -1.499  -3.299  1.591
C2    -0.751  -2.865  0.337
C3    0.172   -3.990  -0.137
C4    -1.758  -2.524  -0.769
C5    0.062   -1.610  0.637
O6    -0.098  -0.976  1.658
C7    1.106   -1.170  -0.376
C8    1.447   0.297   -0.214
C9    0.271   1.178   -0.580
O10   -0.736  0.698   -1.064
C11   0.378   2.649   -0.348
C12   1.534   3.237   0.167
C13   1.591   4.612   0.364
C14   0.494   5.405   0.049
C15   -0.662  4.823   -0.465
C16   -0.719  3.452   -0.664
H17   -2.160  -2.510  1.942
H18   -0.807  -3.536  2.397
H19   -2.095  -4.186  1.372
H20   0.683   -3.737  -1.065
H21   -0.417  -4.889  -0.316
H22   0.924   -4.227  0.618
H23   -2.422  -1.720  -0.454
H24   -2.359  -3.408  -0.988
H25   -1.266  -2.208  -1.687
H26   1.997   -1.781  -0.207
H27   0.761   -1.382  -1.385
H28   2.295   0.574   -0.846
H29   1.731   0.504   0.818
H30   2.391   2.629   0.419
H31   2.489   5.062   0.763
H32   0.540   6.474   0.205
H33   -1.515  5.440   -0.708
H34   -1.605  2.979   -1.062

6.035 eV higher:
atom  x (Å)   y (Å)   z (Å)
C1    -1.300  -3.342  1.535
C2    -0.761  -2.711  0.259
C3    0.181   -3.932  -0.243
C4    -1.701  -2.557  -0.861
C5    -0.016  -1.622  0.676
O6    -0.021  -1.026  1.685
C7    1.135   -1.145  -0.398
C8    1.464   0.352   -0.238
C9    0.247   1.129   -0.612
O10   -0.727  0.630   -1.003
C11   0.326   2.700   -0.164
C12   1.558   3.259   0.143
C13   1.661   4.688   0.415
C14   0.539   5.421   -0.001
C15   -0.604  4.845   -0.484
C16   -0.710  3.525   -0.717
H17   -2.194  -2.339  1.949
H18   -0.781  -3.580  2.417
H19   -2.049  -4.171  1.330
H20   0.625   -3.762  -1.128
H21   -0.326  -4.986  -0.309
H22   1.099   -4.101  0.634
H23   -2.449  -1.684  -0.426
H24   -2.476  -3.483  -0.900
H25   -1.387  -2.076  -1.666
H26   2.043   -1.804  -0.221
H27   0.831   -1.476  -1.298
H28   2.394   0.528   -0.890
H29   1.820   0.336   0.824
H30   2.477   2.643   0.533
H31   2.595   5.049   0.752
H32   0.466   6.415   0.163
H33   -1.434  5.370   -0.674
H34   -1.668  2.886   -1.039

CC#CNC(=S)Nc1ccc(C(F)(F)F)cc1

9.200 eV higher:
atom  x (Å)   y (Å)   z (Å)
C1    -0.945  4.796   1.280
C2    -1.065  3.776   0.364
C3    -1.636  3.158   -0.499
N4    -2.011  2.337   -1.396
C5    -1.748  0.845   -1.494
S6    -2.353  -0.040  -2.849
N7    -0.762  0.567   -0.555
C8    -0.101  -0.610  -0.523
C9    -0.346  -1.966  -0.921
C10   0.209   -2.938  -0.672
C11   1.475   -2.854  0.253
C12   2.282   -4.129  0.585
F13   1.578   -4.738  1.704
F14   2.056   -5.159  -0.338
F15   3.313   -3.989  1.062
C16   1.730   -1.705  0.988
C17   1.084   -0.532  0.443
H18   -0.009  4.131   2.107
H19   -0.371  5.656   0.880
H20   -1.529  5.163   1.942
H21   -2.565  2.559   -2.306
H22   -0.536  1.378   0.062
H23   -1.243  -1.916  -1.799
H24   0.098   -4.005  -0.936
H25   2.488   -1.511  1.561
H26   0.923   0.355   0.847

Relaxed:
atom  x (Å)   y (Å)   z (Å)
C1    -0.731  4.780   1.386
C2    -1.215  3.878   0.345
C3    -1.635  3.155   -0.525
N4    -2.066  2.297   -1.473
C5    -1.667  0.979   -1.591
S6    -2.287  0.072   -2.827
N7    -0.780  0.626   -0.635
C8    -0.104  -0.581  -0.391
C9    -0.437  -1.807  -0.961
C10   0.298   -2.937  -0.623
C11   1.353   -2.857  0.275
C12   2.105   -4.092  0.667
F13   1.558   -4.687  1.739
F14   2.121   -5.002  -0.312
F15   3.376   -3.823  0.986
C16   1.681   -1.635  0.852
C17   0.957   -0.505  0.518
H18   -0.003  4.271   2.014
H19   -0.248  5.653   0.950
H20   -1.547  5.117   2.021
H21   -2.727  2.597   -2.170
H22   -0.513  1.379   -0.016
H23   -1.251  -1.874  -1.661
H24   0.043   -3.886  -1.071
H25   2.504   -1.565  1.548
H26   1.217   0.449   0.957